# Proton affinities, calculated (gas phase, 298.15 K, ±0.02 eV)

## C[Si](C)(C)CPB(O)O

ion formed: atom; proton affinity (eV)
C[Si](C)(C)C[PH2+]B(O)O: P; 9.649
C[Si](C)(C)CPB(O)[OH2+]: O; 8.096

## C[Si](C)(C)PCCc1ccccc1

C[Si](C)(C)[PH2+]CCc1ccccc1: P; 9.908

## Cc1ccc(CPCF)cc1

Cc1ccc(C[PH2+]CF)cc1: P; 9.183

## Cc1ccc(CPc2ccc(N)cc2)cc1

Cc1ccc(C[PH2+]c2ccc(N)cc2)cc1: P; 9.980
Cc1ccc(CPc2ccc([NH3+])cc2)cc1: N; 9.172

## Cc1ccc(PCP(C)C)cc1

Cc1ccc(PC[PH+](C)C)cc1: P; 10.143
Cc1ccc([PH2+]CP(C)C)cc1: P; 9.804

## Cc1ccc(PCc2ccc(C#N)cc2)cc1

Cc1ccc([PH2+]Cc2ccc(C#N)cc2)cc1: P; 9.430
Cc1ccc(PCc2ccc(C#[NH+])cc2)cc1: N; 8.661